A relaxed molecule: calculated positions (Å); atoms in the order of the SMILES, hydrogens last

{"atoms": ["O", "N", "C", "C", "C", "C", "O", "C", "C", "C", "C", "H", "H", "H", "H", "H", "H", "H", "H", "H", "H", "H", "H", "H", "H", "H"],
 "positions": [[0.045, 2.341, -1.726], [-0.168, 1.908, -0.618], [-0.057, 0.43, -0.518], [0.818, 0.106, 0.682], [2.268, 0.53, 0.491], [3.121, 0.269, 1.719], [2.672, 0.989, 2.859], [-1.473, -0.089, -0.355], [-2.449, 0.022, -1.548], [-2.98, -1.38, -1.179], [-1.676, -1.622, -0.387], [0.374, 0.059, -1.452], [0.403, 0.594, 1.565], [0.771, -0.97, 0.861], [2.315, 1.597, 0.247], [2.703, -0.001, -0.359], [3.062, -0.781, 2.001], [4.167, 0.499, 1.506], [2.762, 1.926, 2.673], [-1.918, 0.337, 0.546], [-1.903, 0.006, -2.492], [-3.149, 0.853, -1.557], [-3.84, -1.317, -0.514], [-3.211, -2.064, -1.992], [-0.918, -2.094, -1.013], [-1.737, -2.148, 0.562]]}

Bonds of each atom but hydrogen, with their lengths:
O1: N2 1.209
N2: O1 1.209, C3 1.486
C3: N2 1.486, C4 1.520, C8 1.517, H12 1.094
C4: C3 1.520, C5 1.523, H13 1.091, H14 1.092
C5: C4 1.523, C6 1.518, H15 1.096, H16 1.093
C6: C5 1.518, O7 1.421, H17 1.089, H18 1.092
O7: C6 1.421, H19 0.960
C8: C3 1.517, C9 1.545, C11 1.547, H20 1.091
C9: C8 1.545, C10 1.544, H21 1.091, H22 1.087
C10: C9 1.544, C11 1.545, H23 1.089, H24 1.087
C11: C8 1.547, C10 1.545, H25 1.091, H26 1.087

Double bond: O1=N2

SMILES: O=N[C@@H](CCCO)C1CCC1